**Conformers, computed (isolated molecules, atoms numbered as in the SMILES, hydrogens last, ±0.004 eV)**

O=C(O)C/C=C\C=N\B(O)O:

| conformer | shape | ΔE (eV) |
| --- | --- | --- |
| 1 | O1-C2-O3-H12 1°; O1-C2-C4-C5 -120°; C2-C4-C5-C6 110°; C5-C6-C7-N8 -179°; C7-N8-B9-O10 -136° | 0.000 |
| 2 | O1-C2-O3-H12 -1°; O1-C2-C4-C5 113°; C2-C4-C5-C6 -108°; C5-C6-C7-N8 179°; C7-N8-B9-O10 140° | 0.000 |
| 3 | O1-C2-O3-H12 -1°; O1-C2-C4-C5 84°; C2-C4-C5-C6 106°; C5-C6-C7-N8 -180°; C7-N8-B9-O10 -19° | 0.015 |

19
O=C(O)C/C=C\C=N\B(O)O conformer 1, 0.000 eV
O -1.586 2.704 1.174
C -1.636 2.464 -0.001
O -1.621 3.426 -0.947
C -1.719 1.087 -0.611
C -0.553 0.821 -1.519
C 0.452 -0.036 -1.291
C 0.607 -0.872 -0.105
N 1.614 -1.643 0.026
B 1.743 -2.485 1.205
O 2.944 -2.597 1.843
O 0.675 -3.195 1.662
H -1.554 4.267 -0.478
H -1.792 0.376 0.205
H -2.640 1.043 -1.195
H -0.537 1.400 -2.433
H 1.240 -0.140 -2.026
H -0.164 -0.803 0.668
H 3.621 -2.082 1.403
H 0.907 -3.736 2.419

19
O=C(O)C/C=C\C=N\B(O)O conformer 2, 0.000 eV
O 3.066 0.891 0.508
C 2.410 1.642 -0.161
O 2.559 2.982 -0.120
C 1.321 1.235 -1.122
C -0.016 1.712 -0.629
C -0.992 0.947 -0.119
C -0.939 -0.502 0.047
N -1.916 -1.138 0.566
B -1.840 -2.586 0.701
O -2.310 -3.195 1.827
O -1.329 -3.346 -0.307
H 3.245 3.161 0.535
H 1.369 0.158 -1.233
H 1.532 1.700 -2.086
H -0.173 2.782 -0.678
H -1.913 1.409 0.213
H -0.031 -1.017 -0.280
H -2.677 -2.554 2.438
H -1.367 -4.282 -0.100

19
O=C(O)C/C=C\C=N\B(O)O conformer 3, 0.015 eV
O 0.361 -4.053 0.384
C -0.042 -2.931 0.541
O -1.275 -2.533 0.173
C 0.760 -1.790 1.118
C 1.585 -1.173 0.022
C 1.361 0.005 -0.579
C 0.265 0.916 -0.272
N 0.134 2.019 -0.904
B -0.996 2.882 -0.559
O -2.080 2.397 0.109
O -0.970 4.194 -0.924
H -1.703 -3.299 -0.230
H 0.090 -1.072 1.579
H 1.418 -2.210 1.875
H 2.420 -1.774 -0.316
H 2.025 0.337 -1.366
H -0.443 0.619 0.507
H -2.744 3.073 0.251
H -0.168 4.391 -1.410

C[S@@](=O)c1cccc(/C=C\c2ccncc2)c1:

| conformer | shape | ΔE (eV) |
| --- | --- | --- |
| 1 | C1-S2-C4-C5 -110°; C7-C8-C9-C10 140°; C9-C10-C11-C12 -46° | 0.000 |
| 2 | C1-S2-C4-C5 90°; C7-C8-C9-C10 -138°; C9-C10-C11-C12 47° | 0.038 |
| 3 | C1-S2-C4-C5 78°; C7-C8-C9-C10 -42°; C9-C10-C11-C12 143° | 0.047 |
| 4 | C1-S2-C4-C5 78°; C7-C8-C9-C10 40°; C9-C10-C11-C12 41° | 0.050 |

C[C@@H]1C[C@@H](OC(F)(F)F)CN1:

| conformer | shape | ΔE (eV) |
| --- | --- | --- |
| 1 | C3-C4-O5-C6 -97°; C4-O5-C6-F7 176° | 0.000 |
| 2 | C3-C4-O5-C6 -157°; C4-O5-C6-F7 -56° | 0.003 |
| 3 | C3-C4-O5-C6 79°; C4-O5-C6-F7 80° | 0.147 |
| 4 | C3-C4-O5-C6 32°; C4-O5-C6-F7 39° | 0.153 |
| 5 | C3-C4-O5-C6 49°; C4-O5-C6-F7 54° | 0.188 |

C=Cc1cc(NC(C)=O)ncn1:

| conformer | shape | ΔE (eV) |
| --- | --- | --- |
| 1 | C1-C2-C3-C4 179°; C4-C5-N6-C7 0°; C5-N6-C7-C8 178° | 0.000 |
| 2 | C1-C2-C3-C4 -4°; C4-C5-N6-C7 0°; C5-N6-C7-C8 177° | 0.031 |
| 3 | C1-C2-C3-C4 180°; C4-C5-N6-C7 179°; C5-N6-C7-C8 1° | 0.150 |
| 4 | C1-C2-C3-C4 -180°; C4-C5-N6-C7 1°; C5-N6-C7-C8 -1° | 0.197 |
| 5 | C1-C2-C3-C4 -17°; C4-C5-N6-C7 -178°; C5-N6-C7-C8 -1° | 0.202 |

CC(=O)CCC(=N)OCNC(C)=O:

| conformer | shape | ΔE (eV) |
| --- | --- | --- |
| 1 | C1-C2-C4-C5 138°; C2-C4-C5-C6 -79°; C4-C5-C6-N7 -134°; C5-C6-O8-C9 -178°; C6-O8-C9-N10 68° | 0.000 |
| 2 | C1-C2-C4-C5 174°; C2-C4-C5-C6 180°; C4-C5-C6-N7 -124°; C5-C6-O8-C9 177°; C6-O8-C9-N10 68° | 0.029 |
| 3 | C1-C2-C4-C5 177°; C2-C4-C5-C6 180°; C4-C5-C6-N7 124°; C5-C6-O8-C9 178°; C6-O8-C9-N10 69° | 0.041 |
| 4 | C1-C2-C4-C5 -157°; C2-C4-C5-C6 68°; C4-C5-C6-N7 -107°; C5-C6-O8-C9 -160°; C6-O8-C9-N10 154° | 0.090 |
| 5 | C1-C2-C4-C5 -64°; C2-C4-C5-C6 -60°; C4-C5-C6-N7 -105°; C5-C6-O8-C9 -160°; C6-O8-C9-N10 138° | 0.152 |

CC(C)[C@@H]1[C@H](C)[C@H]1F:

| conformer | shape | ΔE (eV) |
| --- | --- | --- |
| 1 | C1-C2-C4-C5 155° | 0.000 |
| 2 | C1-C2-C4-C5 -63° | 0.146 |